Geometry, calculated (isolated molecules, Å, at the energy minimum):

**C[S@@](=O)[C@H]1CC[C@@H](c2ccc(F)cc2)CC1, C13H17FOS**

33
C[S@@](=O)[C@H]1CC[C@@H](c2ccc(F)cc2)CC1 C13H17FOS
C -4.403 -0.647 -0.036
S -3.006 0.416 -0.416
O -3.536 1.803 -0.434
C -2.139 0.210 1.182
C -1.385 -1.118 1.234
C -0.176 -1.147 0.301
C 0.763 0.034 0.559
C 1.977 -0.018 -0.333
C 1.861 0.122 -1.719
C 2.977 0.068 -2.544
C 4.219 -0.130 -1.966
F 5.303 -0.183 -2.759
C 4.379 -0.273 -0.602
C 3.247 -0.214 0.206
C -0.005 1.350 0.423
C -1.200 1.399 1.368
H -4.909 -0.249 0.843
H -4.067 -1.669 0.128
H -5.064 -0.610 -0.897
H -2.924 0.244 1.941
H -2.050 -1.955 1.015
H -1.045 -1.259 2.264
H 0.367 -2.084 0.431
H -0.508 -1.114 -0.739
H 1.114 -0.040 1.595
H 0.889 0.278 -2.166
H 2.897 0.177 -3.615
H 5.365 -0.424 -0.189
H 3.357 -0.323 1.277
H -0.349 1.466 -0.609
H 0.660 2.191 0.624
H -0.846 1.378 2.403
H -1.762 2.322 1.231

Rotational constants (GHz): 1.251, 0.198, 0.191

**C[S@@](=O)[C@H]1CC[C@H](c2ccc([N+](=O)[O-])cc2)CC1, C13H17NO3S**

35
C[S@@](=O)[C@H]1CC[C@H](c2ccc([N+](=O)[O-])cc2)CC1 C13H17NO3S
C -0.256 5.179 0.204
S -1.615 4.078 0.613
O -2.494 4.028 -0.583
C -0.692 2.506 0.655
C -1.699 1.436 1.071
C -1.061 0.052 1.099
C -0.448 -0.298 -0.258
C 0.159 -1.677 -0.270
C 1.206 -2.010 0.595
C 1.773 -3.275 0.582
C 1.280 -4.212 -0.314
N 1.877 -5.552 -0.341
O 2.773 -5.789 0.456
O 1.442 -6.349 -1.159
C 0.244 -3.922 -1.186
C -0.311 -2.649 -1.153
C 0.573 0.771 -0.657
C -0.047 2.166 -0.682
H -0.662 6.187 0.220
H 0.531 5.084 0.951
H 0.110 4.946 -0.792
H 0.064 2.633 1.438
H -2.120 1.680 2.048
H -2.523 1.446 0.352
H -0.282 0.021 1.866
H -1.806 -0.697 1.373
H -1.253 -0.283 -1.000
H 1.587 -1.274 1.291
H 2.581 -3.543 1.244
H -0.110 -4.680 -1.866
H -1.123 -2.408 -1.825
H 1.404 0.752 0.054
H 0.991 0.535 -1.637
H -0.818 2.224 -1.454
H 0.724 2.893 -0.936

Rotational constants (GHz): 1.579, 0.120, 0.118

**C[S@@](=O)[C@H]1CC[C@@H](c2cccs2)CC1, C11H16OS2**

30
C[S@@](=O)[C@H]1CC[C@@H](c2cccs2)CC1 C11H16OS2
C -2.862 -0.994 1.007
S -2.073 -0.432 2.520
O -1.779 -1.655 3.309
C -0.483 0.138 1.845
C 0.336 -0.974 1.208
C 1.711 -0.433 0.819
C 1.620 0.786 -0.106
C 1.126 0.415 -1.483
C 1.086 -0.813 -2.087
C 0.615 -0.769 -3.430
C 0.302 0.496 -3.829
S 0.575 1.632 -2.577
C 0.750 1.868 0.550
C -0.634 1.337 0.918
H -2.272 -1.791 0.562
H -3.831 -1.380 1.311
H -2.996 -0.163 0.318
H 0.022 0.463 2.762
H 0.425 -1.807 1.904
H -0.174 -1.338 0.315
H 2.242 -0.128 1.725
H 2.311 -1.217 0.357
H 2.627 1.197 -0.222
H 1.386 -1.725 -1.594
H 0.514 -1.637 -4.063
H -0.078 0.822 -4.783
H 0.658 2.733 -0.109
H 1.256 2.212 1.455
H -1.154 1.039 0.005
H -1.225 2.121 1.394

Rotational constants (GHz): 1.062, 0.313, 0.299

**C[S@@](=O)[C@H]1CC[C@H](c2cccs2)CC1, C11H16OS2**

30
C[S@@](=O)[C@H]1CC[C@H](c2cccs2)CC1 C11H16OS2
C 1.049 -2.531 3.553
S 0.295 -3.058 2.011
O -1.167 -3.137 2.261
C 0.586 -1.552 1.028
C 0.108 -1.870 -0.387
C 0.254 -0.665 -1.308
C -0.500 0.546 -0.754
C -0.417 1.731 -1.666
C -1.437 2.353 -2.331
C -1.006 3.454 -3.123
C 0.341 3.652 -3.046
S 1.086 2.505 -2.013
C -0.002 0.864 0.657
C -0.138 -0.336 1.590
H 0.503 -1.682 3.956
H 0.967 -3.376 4.233
H 2.098 -2.290 3.385
H 1.672 -1.404 1.032
H 0.661 -2.724 -0.783
H -0.944 -2.165 -0.332
H 1.311 -0.405 -1.416
H -0.118 -0.906 -2.305
H -1.561 0.282 -0.687
H -2.464 2.029 -2.251
H -1.664 4.067 -3.719
H 0.935 4.405 -3.535
H 1.048 1.170 0.599
H -0.555 1.714 1.059
H 0.250 -0.072 2.574
H -1.191 -0.599 1.716

Rotational constants (GHz): 1.809, 0.221, 0.216

**CS[C@H]1CC[C@@H](Br)CC1, C7H13BrS**

22
CS[C@H]1CC[C@@H](Br)CC1 C7H13BrS
C 1.204 0.701 -3.037
S -0.428 0.852 -2.293
C -0.156 -0.041 -0.741
C 0.748 0.712 0.229
C 0.923 -0.072 1.527
C -0.404 -0.427 2.174
Br -1.238 1.194 2.917
C -1.357 -1.093 1.196
C -1.515 -0.306 -0.101
H 1.486 -0.346 -3.131
H 1.960 1.240 -2.470
H 1.137 1.137 -4.031
H 0.306 -1.000 -1.000
H 1.726 0.894 -0.218
H 0.301 1.685 0.439
H 1.433 -1.018 1.312
H 1.548 0.479 2.229
H -0.256 -1.048 3.052
H -2.325 -1.256 1.667
H -0.936 -2.078 0.968
H -2.151 -0.858 -0.794
H -2.006 0.648 0.105

Rotational constants (GHz): 2.135, 0.438, 0.437

**CS[C@H]1CC[C@H](C(F)F)CC1, C8H14F2S**

25
CS[C@H]1CC[C@H](C(F)F)CC1 C8H14F2S
C -3.008 1.846 1.452
S -2.271 1.905 -0.190
C -1.102 0.528 -0.069
C -0.589 0.221 -1.472
C 0.399 -0.940 -1.456
C 1.560 -0.666 -0.503
C 2.507 -1.835 -0.474
F 3.575 -1.567 0.327
F 3.005 -2.079 -1.717
C 1.045 -0.354 0.900
C 0.062 0.812 0.873
H -2.287 2.091 2.228
H -3.440 0.866 1.641
H -3.801 2.589 1.466
H -1.662 -0.339 0.299
H -1.428 -0.005 -2.131
H -0.097 1.113 -1.870
H -0.118 -1.851 -1.135
H 0.777 -1.124 -2.461
H 2.135 0.189 -0.873
H 2.047 -2.758 -0.114
H 0.545 -1.242 1.302
H 1.879 -0.129 1.564
H 0.570 1.718 0.532
H -0.303 1.010 1.882

Rotational constants (GHz): 2.572, 0.400, 0.361